Heats of reaction, computed (isolated molecules, 298.15 K, from a machine-learned potential, ±0.7 kcal/mol)

reaction: ΔH (kcal/mol); ΔG (kcal/mol); log10 K
Clc1cc(C2CC2)on1 + ClCl -> Clc1noc(C2CC2)c1Cl + Cl: -24.4; -23.6; 17.3
CN(C)c1c[nH]c2cc(-c3ccccc3)ccc12 + ClCl -> CN(C)c1c[nH]c2cc(-c3ccccc3)cc(Cl)c12 + Cl: -28.0; -27.2; 19.9
CC(C)(CC(N)=O)C1CC1 + ClCl -> CC(C)(CC(N)=O)C1CC1Cl + Cl: -29.7; -29.0; 21.3
C=CCNCC(C)C + Cl -> CC(C)CNCCCCl: -15.5; -4.4; 3.2
CS(=O)(=O)c1cc(C2CC2)on1 + [H][H] -> CC(C)c1cc(S(C)(=O)=O)no1: -37.2; -29.3; 21.5
CC(=O)OC1CCC(Cc2ccccc2)CC1 + ClCl -> CC(=O)OC1(Cl)CCC(Cc2ccccc2)CC1 + Cl: -29.5; -28.1; 20.6
COC(=O)COC(=O)NCCN + ClCl -> COC(=O)C(Cl)OC(=O)NCCN + Cl: -23.8; -23.3; 17.1
C=CC(OC(=O)CCl)C1CO1 + C -> C=CCOC(=O)CCl + CC1CO1: 4.3; 1.9; -1.4
COC1CN([N+](=O)[O-])CCO1 + ClCl -> O=[N+]([O-])N1CCOC(OCCl)C1 + Cl: -31.7; -31.3; 22.9
N#Cc1cccc(OCBr)c1 + O[N+](=O)[O-] -> N#Cc1cccc(OCBr)c1[N+](=O)[O-] + O: -18.8; -17.5; 12.8
CS(=O)(=O)c1coc(Cl)n1 + ClCl -> O=S(=O)(CCl)c1coc(Cl)n1 + Cl: -22.7; -22.1; 16.2
C#CCCCC(F)(F)F + ClCl -> C#CCCC(Cl)C(F)(F)F + Cl: -25.8; -24.9; 18.2